Calculated conformers (gas phase, atoms numbered as in the SMILES, hydrogens last, ±0.1 kcal/mol)

C=CC/C=C\S[C@@H](C=C)N(C)C

| conformer | shape | ΔE (kcal/mol) |
| --- | --- | --- |
| 1 | C1-C2-C3-C4 116°; C2-C3-C4-C5 111°; C4-C5-S6-C7 -174°; C5-S6-C7-C8 -46°; S6-C7-C8-C9 145° | 0.00 |
| 2 | C1-C2-C3-C4 -119°; C2-C3-C4-C5 115°; C4-C5-S6-C7 -147°; C5-S6-C7-C8 -48°; S6-C7-C8-C9 142° | 0.01 |
| 3 | C1-C2-C3-C4 117°; C2-C3-C4-C5 -126°; C4-C5-S6-C7 143°; C5-S6-C7-C8 142°; S6-C7-C8-C9 -16° | 0.12 |
| 4 | C1-C2-C3-C4 120°; C2-C3-C4-C5 102°; C4-C5-S6-C7 146°; C5-S6-C7-C8 73°; S6-C7-C8-C9 -113° | 0.94 |
| 5 | C1-C2-C3-C4 -118°; C2-C3-C4-C5 -127°; C4-C5-S6-C7 155°; C5-S6-C7-C8 -68°; S6-C7-C8-C9 -110° | 1.27 |

NC(=O)CC(=O)/C=C(/O)CCl

| conformer | shape | ΔE (kcal/mol) |
| --- | --- | --- |
| 1 | H12-N1-C2-O3 -166°; N1-C2-C4-C5 -46°; C2-C4-C5-O6 47°; C4-C5-C7-C8 -178°; C7-C8-O9-H17 -180°; hydrogen bond N1-H···O6 2.01 Å | 0.00 |
| 2 | H12-N1-C2-O3 -168°; N1-C2-C4-C5 -48°; C2-C4-C5-O6 55°; C4-C5-C7-C8 -177°; C7-C8-O9-H17 -179°; hydrogen bond N1-H···O6 2.05 Å | 0.02 |

C1C[C@@H]2CSOCC[C@@H]2CO1

| conformer | shape | ΔE (kcal/mol) |
| --- | --- | --- |
| 1 | C4 on C3 equatorial; C8 on C9 axial | 0.00 |
| 2 | differs in other angles | 4.05 |
| 3 | C4 on C3 axial; C8 on C9 equatorial | 4.99 |
| 4 | differs in other angles | 6.55 |

OCc1ccc(C(F)(F)F)cc1

| conformer | shape | ΔE (kcal/mol) |
| --- | --- | --- |
| 1 | H13-O1-C2-C3 179°; O1-C2-C3-C4 -1°; C5-C6-C7-F8 -142° | 0.00 |
| 2 | H13-O1-C2-C3 2°; O1-C2-C3-C4 88°; C5-C6-C7-F8 31° | 0.87 |